# Vibrations of O=C(N[C@@H]1Oc2[nH]nnc2[C@H]1F)[C@@H]1CCCCS1, C10H13FN4O2S (calculated, gas phase, harmonic)

Vibrational wavenumbers, cm⁻¹: 23, 33, 48, 86, 98, 125, 127, 168, 206, 257, 267, 295, 323, 358, 369, 382, 397, 436, 491, 499, 527, 542, 570, 608, 655, 690, 695, 721, 748, 770, 792, 835, 851, 862, 892, 902, 929, 940, 980, 984, 1007, 1030, 1049, 1070, 1088, 1104, 1126, 1162, 1193, 1207, 1217, 1236, 1246, 1262, 1273, 1292, 1310, 1323, 1341, 1351, 1365, 1380, 1394, 1396, 1407, 1435, 1469, 1480, 1488, 1499, 1550, 1590, 1664, 1769, 3015, 3018, 3035, 3041, 3053, 3082, 3087, 3103, 3110, 3131, 3139, 3598, 3687
Zero-point energy: 152.0 kcal/mol
Entropy at 298.15 K (vibrations below 60 cm^-1 counted as 60): 528.8 J/(mol K)
Rotational constants (GHz): 0.906, 0.186, 0.180